## Heats of reaction, calculated (gas phase, 298.15 K, ±0.03 eV)

| reaction | type | heat of reaction (eV) | Gibbs energy of reaction (eV) |
| --- | --- | --- | --- |
| O=C1NC(=O)C(C(=O)O)C1CCl + CN = CNC(=O)C1C(=O)NC(=O)C1CCl + O | condensation of the acid with methylamine | -0.484 | -0.469 |
| O=C1NC(=O)C(C(=O)O)C1CCl + CO = COC(=O)C1C(=O)NC(=O)C1CCl + O | esterification with methanol | -0.154 | -0.130 |
| O=C1NC(=O)C(C(=O)O)C1CCl + O = O=C1NC(=O)C(C(=O)O)C1CO + Cl | exchange of chlorine for hydroxyl | 0.200 | 0.212 |
| O=C1NC(=O)C(C(=O)O)C1CCl = O=C1CC(CCl)C(=O)N1 + O=C=O | loss of carbon dioxide | -0.313 | -0.807 |
| O=C1NC(=O)C(C(F)(F)F)C1CF + C = CC1C(=O)NC(=O)C1CF + FC(F)F | exchange of groups with methane | 0.187 | 0.097 |
| O=C1NC(=O)C(C(F)(F)F)C1CF + ClCl = O=C1NC(=O)C(C(F)(F)F)C1C(F)Cl + Cl | chlorination of a saturated carbon | -1.262 | -1.227 |
| O=C1NC(=O)C(C(F)(F)F)C1CF + C = CC1C(=O)NC(=O)C1C(F)(F)F + CF | exchange of groups with methane | 0.209 | 0.148 |
| O=C1NC(=O)C(C(F)(F)F)C1CF + ClCl = O=C1NC(=O)C(Cl)(CF)C1C(F)(F)F + Cl | chlorination of a saturated carbon | -0.963 | -0.915 |
| O=C1NC(=O)C(C(F)(F)F)C1c1ccccc1 + C = CC1C(=O)NC(=O)C1c1ccccc1 + FC(F)F | exchange of groups with methane | 0.142 | 0.054 |
| O=C1NC(=O)C(C(F)(F)F)C1c1ccccc1 + O[N+](=O)[O-] = O=C1NC(=O)C(C(F)(F)F)C1c1cccc([N+](=O)[O-])c1 + O | nitration of the aromatic ring with nitric acid | -1.272 | -1.196 |
| O=C1NC(=O)C(C(F)(F)F)C1c1ccccc1 + ClCl = O=C1NC(=O)C(C(F)(F)F)C1c1cccc(Cl)c1 + Cl | chlorination of the aromatic ring | -1.251 | -1.216 |
| O=C1NC(=O)C(C(F)(F)F)C1c1ccccc1 + ClCl = O=C1NC(=O)C(C(F)(F)F)C1c1ccccc1Cl + Cl | chlorination of the aromatic ring | -1.319 | -1.272 |
| O=C1NC(=O)C(C(F)(F)F)C1c1ccncc1 + O[N+](=O)[O-] = O=C1NC(=O)C(C(F)(F)F)C1c1ccncc1[N+](=O)[O-] + O | nitration of the aromatic ring with nitric acid | -1.204 | -1.103 |
| O=C1NC(=O)C(C(F)(F)F)C1c1ccncc1 + ClCl = O=C1NC(=O)C(C(F)(F)F)C1c1ccnc(Cl)c1 + Cl | chlorination of the aromatic ring | -1.317 | -1.285 |
| O=C1NC(=O)C(C(F)(F)F)C1c1ccncc1 + ClCl = O=C1NC(=O)C(C(F)(F)F)C1c1ccncc1Cl + Cl | chlorination of the aromatic ring | -1.291 | -1.249 |
| O=C1NC(=O)C(C(F)(F)F)C1c1ccncc1 + O[N+](=O)[O-] = O=C1NC(=O)C(C(F)(F)F)C1c1ccnc([N+](=O)[O-])c1 + O | nitration of the aromatic ring with nitric acid | -1.201 | -1.132 |
| O=C1NC(=O)C(C2CC2)C1S + ClCl = O=C1NC(=O)C(C2(Cl)CC2)C1S + Cl | chlorination of a saturated carbon | -1.291 | -1.246 |
| O=C1NC(=O)C(C2CC2)C1S + [H][H] = CCCC1C(=O)NC(=O)C1S | opening of the three-membered ring with hydrogen | -1.612 | -1.268 |
| O=C1NC(=O)C(C2CC2)C1S + [H][H] = CC(C)C1C(=O)NC(=O)C1S | opening of the three-membered ring with hydrogen | -1.630 | -1.267 |
| O=C1NC(=O)C(C2CC2)C1S + ClCl = O=C1NC(=O)C(S)(Cl)C1C1CC1 + Cl | chlorination of a saturated carbon | -1.123 | -1.075 |
| O=C1NC(=O)C(C2CC2)C1c1ccc(Cl)cc1 + ClCl = O=C1NC(=O)C(C2CC2)C1c1ccc(Cl)c(Cl)c1 + Cl | chlorination of the aromatic ring | -1.178 | -1.140 |
| O=C1NC(=O)C(C2CC2)C1c1ccc(Cl)cc1 + O[N+](=O)[O-] = O=C1NC(=O)C(C2CC2)C1c1ccc(Cl)cc1[N+](=O)[O-] + O | nitration of the aromatic ring with nitric acid | -1.197 | -1.093 |
| O=C1NC(=O)C(C2CC2)C1c1ccc(Cl)cc1 + ClCl = O=C1NC(=O)C(C2CC2Cl)C1c1ccc(Cl)cc1 + Cl | chlorination of a saturated carbon | -1.221 | -1.190 |
| O=C1NC(=O)C(C2CC2)C1c1ccc(Cl)cc1 + [H][H] = CCCC1C(=O)NC(=O)C1c1ccc(Cl)cc1 | opening of the three-membered ring with hydrogen | -1.599 | -1.244 |
| O=C1NC(=O)C(C2CCC2)C1B(O)O + ClCl = O=C1NC(=O)C(C2CC(Cl)C2)C1B(O)O + Cl | chlorination of a saturated carbon | -1.380 | -1.348 |
| O=C1NC(=O)C(C2CCC2)C1B(O)O + [H][H] = CCC(C)C1C(=O)NC(=O)C1B(O)O | opening of the four-membered ring with hydrogen | -1.506 | -1.184 |
| O=C1NC(=O)C(C2CCC2)C1B(O)O + ClCl = O=C1NC(=O)C(Cl)(B(O)O)C1C1CCC1 + Cl | chlorination of a saturated carbon | -1.007 | -0.968 |
| O=C1NC(=O)C(C2CCC2)C1B(O)O + [H][H] = CCCCC1C(=O)NC(=O)C1B(O)O | opening of the four-membered ring with hydrogen | -1.442 | -1.126 |
| O=C1NC(=O)C(C2CCC2)C1c1ccccc1 + O[N+](=O)[O-] = O=C1NC(=O)C(C2CCC2)C1c1ccc([N+](=O)[O-])cc1 + O | nitration of the aromatic ring with nitric acid | -1.304 | -1.234 |
| O=C1NC(=O)C(C2CCC2)C1c1ccccc1 + ClCl = O=C1NC(=O)C(C2CCC2)C1c1ccc(Cl)cc1 + Cl | chlorination of the aromatic ring | -1.263 | -1.235 |
| O=C1NC(=O)C(C2CCC2)C1c1ccccc1 + O[N+](=O)[O-] = O=C1NC(=O)C(C2CCC2)C1c1ccccc1[N+](=O)[O-] + O | nitration of the aromatic ring with nitric acid | -1.247 | -1.138 |
| O=C1NC(=O)C(C2CCC2)C1c1ccccc1 + ClCl = O=C1NC(=O)C(C2(Cl)CCC2)C1c1ccccc1 + Cl | chlorination of a saturated carbon | -1.422 | -1.373 |
| O=C1NC(=O)C(C2CO2)C1OC(F)(F)F + ClCl = O=C1NC(=O)C(Cl)(OC(F)(F)F)C1C1CO1 + Cl | chlorination of a saturated carbon | -0.955 | -0.906 |
| O=C1NC(=O)C(C2CO2)C1OC(F)(F)F + ClCl = O=C1NC(=O)C(Cl)(C2CO2)C1OC(F)(F)F + Cl | chlorination of a saturated carbon | -1.050 | -1.020 |
| O=C1NC(=O)C(C2CO2)C1OC(F)(F)F + O = O=C1NC(=O)C(C(O)CO)C1OC(F)(F)F | opening of the epoxide with water | -1.128 | -0.636 |
| O=C1NC(=O)C(CCl)C1CF + ClCl = O=C1NC(=O)C(Cl)(CCl)C1CF + Cl | chlorination of a saturated carbon | -1.111 | -1.069 |
| O=C1NC(=O)C(CCl)C1CF = C=C1C(=O)NC(=O)C1CF + Cl | loss of hydrogen chloride | 0.585 | 0.120 |
| O=C1NC(=O)C(CCl)C1CF + O = O=C1NC(=O)C(CF)C1CO + Cl | exchange of chlorine for hydroxyl | 0.171 | 0.192 |
| O=C1NC(=O)C(CCl)C1CF + C = CC1C(=O)NC(=O)C1CF + CCl | exchange of groups with methane | 0.173 | 0.102 |
| O=C1NC(=O)C(CCl)C1O + C = CC1C(=O)NC(=O)C1O + CCl | exchange of groups with methane | 0.146 | 0.078 |
| O=C1NC(=O)C(CCl)C1O + O = O=C1NC(=O)C(CO)C1O + Cl | exchange of chlorine for hydroxyl | 0.188 | 0.235 |
| O=C1NC(=O)C(CCl)C1O = C=C1C(=O)NC(=O)C1O + Cl | loss of hydrogen chloride | 0.637 | 0.167 |
| O=C1NC(=O)C(CCl)C1O = O=C1NC(=O)C(CCl)C1=O + [H][H] | loss of hydrogen from the alcohol | 1.025 | 0.644 |
| O=C1NC(=O)C(CF)C1Br + Cl = O=C1NC(=O)C(CF)C1Cl + Br | exchange of bromine for chlorine | 0.099 | 0.096 |
| O=C1NC(=O)C(CF)C1Br + ClCl = O=C1NC(=O)C(C(F)Cl)C1Br + Cl | chlorination of a saturated carbon | -1.272 | -1.237 |
| O=C1NC(=O)C(CF)C1Br = O=C1C=C(CF)C(=O)N1 + Br | loss of hydrogen bromide | 0.576 | 0.089 |
| O=C1NC(=O)C(CF)C1Br + N = NC1C(=O)NC(=O)C1CF + Br | exchange of bromine for amino | -0.006 | 0.031 |